## Bonds broken and formed (calculated, isolated molecules, 298.15 K, bond dissociation enthalpies in kJ/mol, ±1.8 kJ/mol)

CP(C)C(O)Cl + methane, C -> CC(Cl)P(C)C + water, O; broken C-O in CP(C)C(O)Cl 379, C-H in methane, C 438; formed C-C in CC(Cl)P(C)C 356, O-H in water, O 496; ΔH 817 - 852 = -35 kJ/mol

CS(=O)C(O)Cl + ammonia, N -> CS(=O)C(N)Cl + water, O; broken C-O in CS(=O)C(O)Cl 409, N-H in ammonia, N 449; formed C-N in CS(=O)C(N)Cl 372, O-H in water, O 496; ΔH 858 - 868 = -10 kJ/mol